Reaction thermochemistry (calculated, gas phase, 298.15 K, ±0.03 eV):

reaction: reaction enthalpy (eV), Gibbs energy of reaction (eV), log10 K
CCC1CCCCC1C(=O)O + ClCl → CCC1C(Cl)CCCC1C(=O)O + Cl: -1.394, -1.348, 22.8
O=[N+]([O-])CC#CCS + ClCl → O=[N+]([O-])C(Cl)C#CCS + Cl: -0.958, -0.933, 15.8
NCOCC1CO1 + O → NCOCC(O)CO: -1.030, -0.546, 9.2